**Calculated reaction thermochemistry (isolated molecules, 298.15 K, ±3 kJ/mol)**

reaction: ΔH (kJ/mol), Gibbs energy of reaction (kJ/mol)
ClC12CCSC1CO2 + Cl ⇌ C1CC2OCC2S1 + ClCl: 140.6, 137.9
ClC1CC2OCC2S1 + Cl ⇌ C1CC2OCC2S1 + ClCl: 114.2, 111.3
ClC1COC2CCNCC12 + Cl ⇌ C1CC2OCCC2CN1 + ClCl: 117.7, 115.9
ClC12CCNCC1CCO2 + Cl ⇌ C1CC2OCCC2CN1 + ClCl: 141.4, 135.7
ClC12CCNC1CCO2 + Cl ⇌ C1CC2OCCC2N1 + ClCl: 146.5, 143.6
ClC12CCOC1CCN2 + Cl ⇌ C1CC2OCCC2N1 + ClCl: 147.5, 145.3
ClC1CC2OCOC2C1 + Cl ⇌ C1CC2OCOC2C1 + ClCl: 128.0, 126.3
ClC1CCC2OCOC12 + Cl ⇌ C1CC2OCOC2C1 + ClCl: 128.8, 126.5